## Bond strengths of ON1CCN(c2ccccc2)CC1 (calculated, gas phase, 298.15 K, machine-learned potential, ±2 kJ/mol)

bond	radicals formed	bond dissociation enthalpy (kJ/mol)
C-H	ON1CCN(c2cc[c]cc2)CC1 + hydrogen atom, [H]	469.4
C-H	ON1CCN(c2c[c]ccc2)CC1 + hydrogen atom, [H]	464.6
C-H	ON1CCN(c2[c]cccc2)CC1 + hydrogen atom, [H]	460.3
C-H	ON1[CH]CN(c2ccccc2)CC1 + hydrogen atom, [H]	398.3
C-N	ON1CC[N]CC1 + phenyl radical, [c]1ccccc1	393.6
C-H	ON1C[CH]N(c2ccccc2)CC1 + hydrogen atom, [H]	382.5
O-H	[O]N1CCN(c2ccccc2)CC1 + hydrogen atom, [H]	310.2
N-O	hydroxyl radical, [OH] + c1ccc(N2CC[N]CC2)cc1	260.7